**Computed bond lengths and angles (isolated molecules, atoms numbered as in the SMILES, hydrogens last)**

**CC(=O)[C@@H]1CNCS[C@@H]1/N=N/[C@@H]1CCNC[C@@]1(N)Nc1ncno1**

bond: length (Å)
C1-C2: 1.508
C2=O3: 1.210
C2-C4: 1.527
C4-C5: 1.529
C5-N6: 1.456
N6-C7: 1.430
C7-S8: 1.844
S8-C9: 1.809
C9-N10: 1.471
N10=N11: 1.242
N11-C12: 1.465
C12-C13: 1.521
C13-C14: 1.526
C14-N15: 1.458
N15-C16: 1.450
C16-C17: 1.538
C17-N18: 1.441
C17-N19: 1.481
N19-C20: 1.354
C20:N21: 1.308
N21:C22: 1.367
C22:N23: 1.299
N23:O24: 1.423
C9-C4: 1.532
C17-C12: 1.545
O24:C20: 1.334

angle: value (degrees)
C1-C2-O3: 121.7
C1-C2-C4: 117.3
O3-C2-C4: 121.1
C2-C4-C5: 111.1
C2-C4-C9: 110.0
C5-C4-C9: 113.5
C4-C5-N6: 114.1
C5-N6-C7: 113.0
N6-C7-S8: 114.7
C7-S8-C9: 98.5
S8-C9-N10: 108.1
S8-C9-C4: 113.3
N10-C9-C4: 109.4
C9-N10-N11: 111.7

**CC(=O)[C@@H]1CNCc2cc(C[C@H]3CCCO3)ncc21**

bond: length (Å)
C1-C2: 1.506
C2=O3: 1.212
C2-C4: 1.533
C4-C5: 1.530
C5-N6: 1.454
N6-C7: 1.450
C7-C8: 1.512
C8:C9: 1.391
C9:C10: 1.391
C10-C11: 1.500
C11-C12: 1.528
C12-C13: 1.532
C13-C14: 1.527
C14-C15: 1.517
C15-O16: 1.424
C10:N17: 1.342
N17:C18: 1.332
C18:C19: 1.394
C19-C4: 1.514
C19:C8: 1.395
O16-C12: 1.432

angle: value (degrees)
C1-C2-O3: 121.3
C1-C2-C4: 117.6
O3-C2-C4: 121.1
C2-C4-C5: 110.7
C2-C4-C19: 110.6
C5-C4-C19: 110.0
C4-C5-N6: 112.9
C5-N6-C7: 112.0
N6-C7-C8: 115.4
C7-C8-C9: 120.8
C7-C8-C19: 121.2
C9-C8-C19: 117.9
C8-C9-C10: 120.4
C9-C10-C11: 120.9

**CC(=O)[C@@H]1CNCc2occc21**

bond: length (Å)
C1-C2: 1.501
C2=O3: 1.212
C2-C4: 1.532
C4-C5: 1.538
C5-N6: 1.463
N6-C7: 1.464
C7-C8: 1.484
C8:O9: 1.356
O9:C10: 1.366
C10:C11: 1.355
C11:C12: 1.437
C12-C4: 1.494
C12:C8: 1.352

angle: value (degrees)
C1-C2-O3: 122.3
C1-C2-C4: 118.7
O3-C2-C4: 118.9
C2-C4-C5: 108.9
C2-C4-C12: 115.2
C5-C4-C12: 107.4
C4-C5-N6: 109.8
C5-N6-C7: 112.2
N6-C7-C8: 106.2
C7-C8-O9: 121.6
C7-C8-C12: 127.0
O9-C8-C12: 111.5
C8-O9-C10: 106.0
O9-C10-C11: 110.9

**CC(=O)[C@@H]1CO[C@H](C(=O)Nc2ccns2)N[C@@]1(Cl)C(C)(C)C**

bond: length (Å)
C1-C2: 1.504
C2=O3: 1.213
C2-C4: 1.528
C4-C5: 1.523
C5-O6: 1.424
O6-C7: 1.401
C7-C8: 1.537
C8=O9: 1.216
C8-N10: 1.356
N10-C11: 1.387
C11:C12: 1.373
C12:C13: 1.413
C13:N14: 1.317
N14:S15: 1.647
C7-N16: 1.451
N16-C17: 1.423
C17-Cl18: 1.882
C17-C19: 1.557
C19-C20: 1.532
C19-C21: 1.530
C19-C22: 1.534
C17-C4: 1.539
S15:C11: 1.717

angle: value (degrees)
C1-C2-O3: 120.9
C1-C2-C4: 120.7
O3-C2-C4: 118.2
C2-C4-C5: 110.2
C2-C4-C17: 119.7
C5-C4-C17: 109.1
C4-C5-O6: 110.5
C5-O6-C7: 114.4
O6-C7-C8: 113.5
O6-C7-N16: 113.6
C8-C7-N16: 111.8
C7-C8-O9: 120.7
C7-C8-N10: 115.8
O9-C8-N10: 123.3